## Bonds broken and formed (computed, gas phase, 298.15 K, bond dissociation enthalpies in kcal/mol, from a machine-learned potential, ±0.7 kcal/mol)

COC(=O)c1cccc(C(=O)CC(F)(F)F)c1 + chloromethane (CCl) -> CC(=O)CC(F)(F)F + COC(=O)c1cccc(Cl)c1: ΔH -0.1 kcal/mol
  broken: C-C in COC(=O)c1cccc(C(=O)CC(F)(F)F)c1 98.4, C-Cl in chloromethane (CCl) 83.6
  formed: C-C in CC(=O)CC(F)(F)F 85.4, C-Cl in COC(=O)c1cccc(Cl)c1 96.7

COC(=O)c1cccc(C(=O)CC2CC2)c1 + water (O) -> COC(=O)c1cccc(C(=O)O)c1 + methylcyclopropane (CC1CC1): ΔH -8.0 kcal/mol
  broken: C-C in COC(=O)c1cccc(C(=O)CC2CC2)c1 81.7, O-H in water (O) 118.6
  formed: C-O in COC(=O)c1cccc(C(=O)O)c1 109.8, C-H in methylcyclopropane (CC1CC1) 98.5